## Computed heats of reaction (gas phase, 298.15 K, machine-learned potential, ±0.04 eV)

{"reaction": "CC1CCN(C=Cc2cn(C#N)cn2)O1 + ClCl ⇌ CC1CCN(C=Cc2ncn(C#N)c2Cl)O1 + Cl", "heat_of_reaction_ev": -1.037, "delta_g_ev": -1.013}
{"reaction": "CC1CCN(C=Cc2cn(C#N)cn2)O1 + [H][H] ⇌ CC1CCN(CCc2cn(C#N)cn2)O1", "heat_of_reaction_ev": -1.091, "delta_g_ev": -0.694}
{"reaction": "CC1CCN(C=Cc2cn(C#N)cn2)O1 + O ⇌ CC1CCN(C=Cc2cn(C(N)=O)cn2)O1", "heat_of_reaction_ev": -1.426, "delta_g_ev": -0.923}
{"reaction": "CC1CCN(C=Cc2cn(C#N)cn2)O1 + Cl ⇌ CC1CCN(CC(Cl)c2cn(C#N)cn2)O1", "heat_of_reaction_ev": -0.351, "delta_g_ev": 0.138}
{"reaction": "CC1CCN(C=Cc2cn(C#N)cn2)O1 + Cl ⇌ CC1CCN(C(Cl)Cc2cn(C#N)cn2)O1", "heat_of_reaction_ev": -0.593, "delta_g_ev": -0.108}
{"reaction": "CC1CCN(C=Cc2cn(C#N)cn2)O1 + O[N+](=O)[O-] ⇌ CC1CCN(C=Cc2ncn(C#N)c2[N+](=O)[O-])O1 + O", "heat_of_reaction_ev": -1.022, "delta_g_ev": -0.943}
{"reaction": "CC1CCN(C=Cc2cn(C#N)cn2)O1 + O[N+](=O)[O-] ⇌ CC1CCN(C=Cc2cn(C#N)c([N+](=O)[O-])n2)O1 + O", "heat_of_reaction_ev": -0.854, "delta_g_ev": -0.782}
{"reaction": "CC1CCN(C=Cc2cn(C#N)cn2)O1 + ClCl ⇌ CC1CC(Cl)N(C=Cc2cn(C#N)cn2)O1 + Cl", "heat_of_reaction_ev": -1.369, "delta_g_ev": -1.340}
{"reaction": "CC1CCN(C=Nc2ccccc2)C(F)(S(C)(=O)=O)C1 + O[N+](=O)[O-] ⇌ CC1CCN(C=Nc2ccc([N+](=O)[O-])cc2)C(F)(S(C)(=O)=O)C1 + O", "heat_of_reaction_ev": -1.209, "delta_g_ev": -1.126}
{"reaction": "CC1CCN(C=Nc2ccccc2)C(F)(S(C)(=O)=O)C1 + ClCl ⇌ CC1CC(F)(S(C)(=O)=O)N(C=Nc2ccccc2)CC1Cl + Cl", "heat_of_reaction_ev": -1.287, "delta_g_ev": -1.260}
{"reaction": "CC1CCN(C=Nc2ccccc2)C(F)(S(C)(=O)=O)C1 + O[N+](=O)[O-] ⇌ CC1CCN(C=Nc2ccccc2[N+](=O)[O-])C(F)(S(C)(=O)=O)C1 + O", "heat_of_reaction_ev": -1.223, "delta_g_ev": -1.160}
{"reaction": "CC1CCN(C=Nc2ccccc2)C(F)(S(C)(=O)=O)C1 + ClCl ⇌ CC1CCN(C=Nc2ccccc2Cl)C(F)(S(C)(=O)=O)C1 + Cl", "heat_of_reaction_ev": -1.204, "delta_g_ev": -1.179}
{"reaction": "CC1CCN(C=Nc2ccccc2)C(F)(S(C)(=O)=O)C1 + [H][H] ⇌ CC1CCN(CNc2ccccc2)C(F)(S(C)(=O)=O)C1", "heat_of_reaction_ev": -0.604, "delta_g_ev": -0.212}
{"reaction": "CC1CCN(C=Nc2ccccc2)C(F)(S(C)(=O)=O)C1 + ClCl ⇌ CC1CCN(C=Nc2ccc(Cl)cc2)C(F)(S(C)(=O)=O)C1 + Cl", "heat_of_reaction_ev": -1.287, "delta_g_ev": -1.264}
{"reaction": "CC1CCN(C=Nc2ccccc2)C(F)(S(C)(=O)=O)C1 + ClCl ⇌ CS(=O)(=O)C1(F)CC(CCl)CCN1C=Nc1ccccc1 + Cl", "heat_of_reaction_ev": -1.191, "delta_g_ev": -1.174}